Electron affinities of radicals, calculated (isolated molecules, 298.15 K, from a machine-learned potential, ±0.4 kcal/mol):

radical,anion,electron affinity (kcal/mol)
[O]B(O)C(O)Cl,[O-]B(O)C(O)Cl,90.1